**Computed electron affinities of radicals (isolated molecules, 298.15 K, from a machine-learned potential, ±2 kJ/mol)**

radical,anion,electron affinity (kJ/mol)
c1ccc(C2CCCC[N]2)cc1,c1ccc(C2CCCC[N-]2)cc1,109.0
CSN1CCN(C[NH])CC1,CSN1CCN(C[NH-])CC1,110.4
[CH2]C(=O)Nc1cccc(NC(=O)CCN)c1,[CH2-]C(=O)Nc1cccc(NC(=O)CCN)c1,193.9
[NH]c1ccc2cc(C(F)(F)F)oc2c1,[NH-]c1ccc2cc(C(F)(F)F)oc2c1,207.6
CC(C)(C)c1ncccc1CC[O],CC(C)(C)c1ncccc1CC[O-],219.2
CC(=O)[N]c1cccc(NC(=O)CCN)c1,CC(=O)[N-]c1cccc(NC(=O)CCN)c1,288.8
CC(=O)Nc1cccc([N]C(=O)CCN)c1,CC(=O)Nc1cccc([N-]C(=O)CCN)c1,290.3
C=Cc1cc(C([NH])=O)on1,C=Cc1cc(C([NH-])=O)on1,333.0